**Calculated geometry (gas phase, Å, at the energy minimum)**

27
C9H9BN4O4
C 1.91 -2.78 -0.61
C -1.14 2.70 -1.50
H 0.32 0.09 3.82
H 2.42 -3.73 -0.73
H -2.85 -1.41 1.36
C -1.25 1.03 0.79
C -0.32 0.64 -0.29
C 1.10 0.06 -2.57
H -1.15 3.04 -2.53
H -1.26 2.06 1.12
N 1.40 -2.53 0.62
C 0.75 -1.40 0.82
C 0.51 -0.51 -0.28
C -0.32 1.44 -1.42
H -2.17 2.52 -1.19
O -0.66 3.71 -0.62
H 0.21 3.98 -0.93
N 1.89 -1.98 -1.64
O -2.11 -1.02 0.89
O 0.46 0.09 2.87
N 0.40 1.17 -2.54
H 0.47 -3.05 2.67
C 1.18 -0.84 -1.48
O 0.29 -2.24 3.16
N -2.15 0.31 1.34
H 1.65 -0.18 -3.48
B 0.44 -1.17 2.36
SMILES: OCc1ncc2ncnc(B(O)O)c2c1/C=N\O

14
C5H5BrN2O
H -2.36 -0.45 -0.49
N 2.10 0.17 0.15
H -1.61 1.74 0.85
H 2.90 -1.00 -1.36
C 0.98 0.57 0.70
C -1.58 0.64 0.87
H 0.65 -1.72 -2.22
O -2.69 0.11 0.23
C -0.29 0.18 0.24
N -0.39 -0.63 -0.80
H -1.57 0.35 1.93
Br 1.11 1.74 2.18
C 0.75 -1.05 -1.37
C 1.98 -0.66 -0.90
SMILES: OCc1nccnc1Br

15
C4H4F3N3O
F -0.37 -1.48 -2.48
C 1.48 0.11 0.87
H 1.99 0.88 0.28
F 1.34 -0.33 -1.86
N -1.91 -0.06 -0.58
N -0.55 -0.10 -0.69
F -0.33 0.63 -2.82
H 1.93 -0.85 0.61
C 0.02 0.09 0.53
C 0.02 -0.32 -1.98
N -0.92 0.25 1.42
O 1.65 0.37 2.24
C -2.07 0.15 0.70
H 0.77 0.42 2.63
H -3.05 0.23 1.14
SMILES: OCc1ncnn1C(F)(F)F

11
C3H4N2O2
C 1.87 -0.26 -0.73
H -1.77 -0.80 0.95
H -1.42 0.85 1.45
H 2.62 -0.28 -1.51
O 0.95 -0.38 1.17
H -1.57 0.55 -1.26
O -2.10 0.67 -0.47
N 0.55 0.05 -0.96
C 0.06 -0.04 0.24
N 2.18 -0.52 0.50
C -1.37 0.16 0.61
SMILES: OCc1ncno1

11
C3H4N2O2
H 1.11 1.11 1.40
C -1.38 0.13 -1.48
O 2.10 -0.47 0.51
H 2.19 -0.06 -0.35
H -1.80 0.29 -2.45
C -0.23 -0.03 0.24
N -0.18 0.38 -1.08
C 0.96 0.06 1.13
N -1.38 -0.51 0.61
O -2.17 -0.40 -0.55
H 0.78 -0.50 2.04
SMILES: OCc1ncon1

16
C3H6BN3O3
C 0.58 -2.46 -0.77
B -0.39 2.36 0.50
O 0.85 2.87 0.72
H -0.15 -3.28 -0.78
O 1.65 -2.69 0.13
N -1.68 0.29 -0.14
C -0.52 0.87 0.08
H -2.30 2.61 0.43
H 1.28 -2.92 0.99
H 1.03 -2.40 -1.75
O -1.51 3.12 0.63
C -0.15 -1.20 -0.45
N -1.45 -1.03 -0.47
H 1.46 0.10 0.02
H 0.82 3.79 0.97
N 0.47 -0.04 -0.11
SMILES: OCc1nnc(B(O)O)[nH]1